Conformers, calculated (isolated molecules, atoms numbered as in the SMILES, hydrogens last, from a machine-learned potential, ±0.1 kcal/mol)

FC(F)(F)OC[C@H]1CCCN1

conformer	shape	energy above the lowest (kcal/mol)
1	F1-C2-O5-C6 -60°; C2-O5-C6-C7 177°; O5-C6-C7-C8 179°	0.00
2	F1-C2-O5-C6 179°; C2-O5-C6-C7 177°; O5-C6-C7-C8 69°	0.35
3	F1-C2-O5-C6 -179°; C2-O5-C6-C7 176°; O5-C6-C7-C8 -177°	0.79
4	F1-C2-O5-C6 179°; C2-O5-C6-C7 180°; O5-C6-C7-C8 -61°	0.79
5	F1-C2-O5-C6 77°; C2-O5-C6-C7 -70°; O5-C6-C7-C8 -173°	1.34

O=C(O)CC(=O)Cc1ccc(Cl)cc1

conformer	shape	energy above the lowest (kcal/mol)
1	O1-C2-O3-H15 0°; O1-C2-C4-C5 -3°; C2-C4-C5-O6 -126°; C4-C5-C7-C8 45°; C5-C7-C8-C9 -107°	0.00
2	O1-C2-O3-H15 0°; O1-C2-C4-C5 -12°; C2-C4-C5-O6 -120°; C4-C5-C7-C8 45°; C5-C7-C8-C9 -104°	0.01
3	O1-C2-O3-H15 0°; O1-C2-C4-C5 23°; C2-C4-C5-O6 120°; C4-C5-C7-C8 -50°; C5-C7-C8-C9 -75°	0.06
4	O1-C2-O3-H15 2°; O1-C2-C4-C5 -91°; C2-C4-C5-O6 -141°; C4-C5-C7-C8 -89°; C5-C7-C8-C9 -58°	0.56
5	O1-C2-O3-H15 -176°; O1-C2-C4-C5 165°; C2-C4-C5-O6 17°; C4-C5-C7-C8 77°; C5-C7-C8-C9 72°; hydrogen bond O3-H···O6 1.75 Å	0.77

CB(C)Cc1ccc(N)cc1

conformer	shape	energy above the lowest (kcal/mol)
1	C1-B2-C4-C5 -87°; B2-C4-C5-C6 -91°; C7-C8-N9-H22 -27°	0.00
2	C1-B2-C4-C5 -87°; B2-C4-C5-C6 -90°; C7-C8-N9-H22 -27°	0.00
3	C1-B2-C4-C5 179°; B2-C4-C5-C6 -89°; C7-C8-N9-H22 -28°	0.10
4	C1-B2-C4-C5 180°; B2-C4-C5-C6 -89°; C7-C8-N9-H22 155°	0.80

CC(C)(C)C[C@H](O)CC#N

conformer	shape	energy above the lowest (kcal/mol)
1	C1-C2-C5-C6 -173°; C2-C5-C6-O7 -71°; C5-C6-O7-H23 178°; C5-C6-C8-C9 176°	0.00
2	C1-C2-C5-C6 -170°; C2-C5-C6-O7 -64°; C5-C6-O7-H23 -54°; C5-C6-C8-C9 63°	0.19
3	C1-C2-C5-C6 172°; C2-C5-C6-O7 -85°; C5-C6-O7-H23 55°; C5-C6-C8-C9 -65°	0.33
4	C1-C2-C5-C6 -175°; C2-C5-C6-O7 -141°; C5-C6-O7-H23 177°; C5-C6-C8-C9 -180°	0.98
5	C1-C2-C5-C6 63°; C2-C5-C6-O7 -72°; C5-C6-O7-H23 -36°; C5-C6-C8-C9 -66°	1.05

CC#C/C=C/c1cccc(-c2ccccc2)c1

conformer	shape	energy above the lowest (kcal/mol)
1	C4-C5-C6-C7 -173°; C9-C10-C11-C12 39°	0.00
2	C4-C5-C6-C7 -5°; C9-C10-C11-C12 -39°	0.01
3	C4-C5-C6-C7 -6°; C9-C10-C11-C12 -38°	0.02
4	C4-C5-C6-C7 -6°; C9-C10-C11-C12 -141°	0.02

CC#C/C=C\c1cccc(-c2ccccc2)c1

conformer	shape	energy above the lowest (kcal/mol)
1	C4-C5-C6-C7 -171°; C9-C10-C11-C12 -38°	0.00
2	C4-C5-C6-C7 -177°; C9-C10-C11-C12 -141°	0.06
3	C4-C5-C6-C7 -3°; C9-C10-C11-C12 140°	0.72
4	C4-C5-C6-C7 -7°; C9-C10-C11-C12 -140°	0.76